## Bonds broken and formed, computed (isolated molecules, 298.15 K, bond dissociation enthalpies in kJ/mol, from a machine-learned potential, ±2 kJ/mol)

CC(C)(C)CCOC=O + hydrogen peroxide (OO) -> CC(C)(C)CO + O=COCO: ΔH -234 kJ/mol
  broken: C-C in CC(C)(C)CCOC=O 373, O-O in hydrogen peroxide (OO) 210
  formed: C-O in CC(C)(C)CO 397, C-O in O=COCO 420

COC(=O)CCOC=O + hydrogen sulfide (S) -> O=COCCS + methyl formate (COC=O): ΔH 42 kJ/mol
  broken: C-C in COC(=O)CCOC=O 394, S-H in hydrogen sulfide (S) 380
  formed: C-S in O=COCCS 316, C-H in methyl formate (COC=O) 416